Conformers of CCCNCCC (calculated, isolated molecules, atoms numbered as in the SMILES, hydrogens last, ±0.4 kJ/mol)

| conformer | shape | energy above the lowest (kJ/mol) |
| --- | --- | --- |
| 1 | C1-C2-C3-N4 -64°; C2-C3-N4-C5 -179°; C3-N4-C5-C6 -178°; N4-C5-C6-C7 -179° | 0.0 |
| 2 | C1-C2-C3-N4 64°; C2-C3-N4-C5 180°; C3-N4-C5-C6 -180°; N4-C5-C6-C7 -64° | 0.5 |
| 3 | C1-C2-C3-N4 -63°; C2-C3-N4-C5 -179°; C3-N4-C5-C6 -179°; N4-C5-C6-C7 -63° | 0.8 |
| 4 | C1-C2-C3-N4 -63°; C2-C3-N4-C5 -174°; C3-N4-C5-C6 -73°; N4-C5-C6-C7 -56° | 2.3 |
| 5 | C1-C2-C3-N4 176°; C2-C3-N4-C5 76°; C3-N4-C5-C6 174°; N4-C5-C6-C7 63° | 3.0 |